Calculated conformers (isolated molecules, atoms numbered as in the SMILES, hydrogens last, from a machine-learned potential, ±0.1 kcal/mol)

C1CC[C@H]2[C@H]3CCN[C@H]3CCCC[C@@H]2NC1

conformer	shape	ΔE (kcal/mol)
1	differs in other angles	0.00
2	differs in other angles	0.40
3	differs in other angles	1.88
4	differs in other angles	2.86
5	differs in other angles	3.05

C1CC[C@H]2[C@H]3CCN[C@@H]3CCCC[C@@H]2NC1

conformer	shape	ΔE (kcal/mol)
1	differs in other angles	0.00
2	differs in other angles	0.96
3	differs in other angles	2.67
4	differs in other angles	3.03
5	differs in other angles	5.70

C1CC[C@H]2[C@H](CNC1)CNCCC[C@H]2OCc1nn[nH]n1

conformer	shape	ΔE (kcal/mol)
1	C13-C14-O15-C16 -170°; C14-O15-C16-C17 171°; O15-C16-C17-N18 -88°	0.00
2	C13-C14-O15-C16 -134°; C14-O15-C16-C17 -65°; O15-C16-C17-N18 100°	0.08
3	C13-C14-O15-C16 -78°; C14-O15-C16-C17 -67°; O15-C16-C17-N18 -63°	0.44
4	C13-C14-O15-C16 -94°; C14-O15-C16-C17 75°; O15-C16-C17-N18 -103°	0.57